**Calculated conformers (gas phase, atoms numbered as in the SMILES, hydrogens last, ±0.4 kJ/mol)**

**S[C@@]12CCCC[C@H]1C[C@H](Br)CCC2**

conformer	shape	energy above the lowest (kJ/mol)
1	H14-S1-C2-C3 -59°; S1 on C2 axial; C13 on C2 equatorial; C8 on C7 equatorial	0.0
2	H14-S1-C2-C3 -58°; S1 on C2 axial; C13 on C2 equatorial; C8 on C7 equatorial	4.1
3	H14-S1-C2-C3 72°; S1 on C2 axial; C13 on C2 equatorial; C8 on C7 equatorial	5.8
4	H14-S1-C2-C3 46°	15.6
5	H14-S1-C2-C3 -56°	15.8

**CN1CC[C@@H](C(=O)Nc2cnnc(NC(=O)C/C=N/O)c2)C1**

conformer	shape	energy above the lowest (kJ/mol)
1	C4-C5-C6-O7 -109°; C5-C6-N8-C9 179°; C6-N8-C9-C10 4°; N12-C13-N14-C15 -178°; C13-N14-C15-O16 -2°; hydrogen bond N8-H···N2 2.01 Å	0.0
2	C4-C5-C6-O7 50°; C5-C6-N8-C9 -179°; C6-N8-C9-C10 4°; N12-C13-N14-C15 -177°; C13-N14-C15-O16 -2°	24.8
3	C4-C5-C6-O7 43°; C5-C6-N8-C9 -178°; C6-N8-C9-C10 2°; N12-C13-N14-C15 -177°; C13-N14-C15-O16 -2°	27.9
4	C4-C5-C6-O7 102°; C5-C6-N8-C9 176°; C6-N8-C9-C10 6°; N12-C13-N14-C15 -180°; C13-N14-C15-O16 0°; hydrogen bond N14-H···N19 1.92 Å	28.1
5	C4-C5-C6-O7 77°; C5-C6-N8-C9 178°; C6-N8-C9-C10 4°; N12-C13-N14-C15 -176°; C13-N14-C15-O16 -3°	29.5

**CN1CC[C@@H](C(=O)Nc2cnnc(NC(=O)C/C=N\O)c2)C1**

conformer	shape	energy above the lowest (kJ/mol)
1	C4-C5-C6-O7 -109°; C5-C6-N8-C9 -178°; C6-N8-C9-C10 0°; N12-C13-N14-C15 -179°; C13-N14-C15-O16 -1°; hydrogen bond N8-H···N2 2.02 Å	0.0
2	C4-C5-C6-O7 70°; C5-C6-N8-C9 176°; C6-N8-C9-C10 3°; N12-C13-N14-C15 -180°; C13-N14-C15-O16 1°; hydrogen bond N14-H···O20 2.03 Å	11.9
3	C4-C5-C6-O7 124°; C5-C6-N8-C9 -179°; C6-N8-C9-C10 175°; N12-C13-N14-C15 -180°; C13-N14-C15-O16 -2°; hydrogen bond N14-H···O20 2.05 Å	18.0
4	C4-C5-C6-O7 34°; C5-C6-N8-C9 -177°; C6-N8-C9-C10 -1°; N12-C13-N14-C15 180°; C13-N14-C15-O16 -2°	18.1

**O=C1OC[C@@H](Oc2ccccc2)[C@H]1F**

conformer	shape	energy above the lowest (kJ/mol)
1	C4-C5-O6-C7 -80°; C5-O6-C7-C8 -179°	0.0
2	C4-C5-O6-C7 -158°; C5-O6-C7-C8 -14°	0.3
3	C4-C5-O6-C7 -174°; C5-O6-C7-C8 7°	2.2
4	C4-C5-O6-C7 -75°; C5-O6-C7-C8 -5°	4.9
5	C4-C5-O6-C7 -175°; C5-O6-C7-C8 75°	5.6